Reaction thermochemistry (calculated, gas phase, 298.15 K, ±0.6 kcal/mol)

reaction: type, heat of reaction (kcal/mol), ΔG (kcal/mol)
O=[N+]([O-])c1cnc(F)[nH]1 + water (O) -> Fc1ncc[nH]1 + nitric acid (O[N+](=O)[O-]): reverse of the nitration of the aromatic ring with nitric acid, 27.0, 25.7
Fc1nc(Cl)c[nH]1 + hydrogen chloride (Cl) -> Fc1ncc[nH]1 + chlorine (ClCl): reverse of the chlorination of the aromatic ring, 26.8, 26.4
O=[N+]([O-])c1c[nH]c(F)n1 + water (O) -> Fc1ncc[nH]1 + nitric acid (O[N+](=O)[O-]): reverse of the nitration of the aromatic ring with nitric acid, 26.7, 25.4
Fc1ncc(Cl)[nH]1 + hydrogen chloride (Cl) -> Fc1ncc[nH]1 + chlorine (ClCl): reverse of the chlorination of the aromatic ring, 25.2, 24.9